## Conformers of C/C=C/C=C/C=C/c1ccc(Cl)cc1 (calculated, gas phase, atoms numbered as in the SMILES, hydrogens last, ±0.1 kcal/mol)

conformer: shape | ΔE (kcal/mol)
- 1: C2-C3-C4-C5 -180°; C4-C5-C6-C7 -179°; C6-C7-C8-C9 2° | 0.00
- 2: C2-C3-C4-C5 -28°; C4-C5-C6-C7 180°; C6-C7-C8-C9 0° | 3.18
- 3: C2-C3-C4-C5 -179°; C4-C5-C6-C7 26°; C6-C7-C8-C9 -171° | 3.31
- 4: C2-C3-C4-C5 -33°; C4-C5-C6-C7 -30°; C6-C7-C8-C9 -12° | 6.37
- 5: C2-C3-C4-C5 -29°; C4-C5-C6-C7 28°; C6-C7-C8-C9 -168° | 6.87